Proton affinities, computed (gas phase, 298.15 K, machine-learned potential, ±2 kJ/mol)

COc1c[nH]c(SC)n1:

| ion formed | atom | proton affinity (kJ/mol) |
| --- | --- | --- |
| COc1c[nH]c(SC)[nH+]1 | N | 960 |
| COc1c[nH]c([SH+]C)n1 | S | 823 |
| C[OH+]c1c[nH]c(SC)n1 | O | 801 |

C=CC(CC(C)=O)OCC=Cc1ccc(F)cc1:

| ion formed | atom | proton affinity (kJ/mol) |
| --- | --- | --- |
| C=CC(CC(C)=O)[OH+]CC=Cc1ccc(F)cc1 | O | 892 |
| C=CC(CC(C)=[OH+])OCC=Cc1ccc(F)cc1 | O | 890 |

Cc1ccc(NC(C(=O)O)S(C)=O)cc1:

| ion formed | atom | proton affinity (kJ/mol) |
| --- | --- | --- |
| Cc1ccc([NH2+]C(C(=O)O)S(C)=O)cc1 | N | 907 |
| Cc1ccc(NC(C(=O)O)S(C)=[OH+])cc1 | O | 891 |

CCc1ncc([N+](=O)[O-])cn1:

| ion formed | atom | proton affinity (kJ/mol) |
| --- | --- | --- |
| CCc1ncc([N+](=O)[O-])c[nH+]1 | N | 860 |

CS(=O)(=O)c1cc2ccc(O)cc2o1:

| ion formed | atom | proton affinity (kJ/mol) |
| --- | --- | --- |
| CS(=O)(=[OH+])c1cc2ccc(O)cc2o1 | O | 829 |
| CS(=O)(=O)c1cc2ccc([OH2+])cc2o1 | O | 726 |

CC(=O)OCS(=O)(=O)NCC(C)C:

| ion formed | atom | proton affinity (kJ/mol) |
| --- | --- | --- |
| CC(=[OH+])OCS(=O)(=O)NCC(C)C | O | 845 |
| CC(=O)OCS(=O)(=[OH+])NCC(C)C | O | 841 |

O=CCN=CCC(=O)O:

| ion formed | atom | proton affinity (kJ/mol) |
| --- | --- | --- |
| O=CC[NH+]=CCC(=O)O | N | 930 |
| O=C(O)CC=NCC=[OH+] | O | 865 |

CC(=O)CC=CC(O)[Si](C)(C)C:

| ion formed | atom | proton affinity (kJ/mol) |
| --- | --- | --- |
| CC(=[OH+])CC=CC(O)[Si](C)(C)C | O | 913 |
| CC(=O)CC=CC([OH2+])[Si](C)(C)C | O | 905 |